## Bonds broken and formed, computed (gas phase, 298.15 K, bond dissociation enthalpies in kJ/mol, from a machine-learned potential, ±2 kJ/mol)

CC(C)C(C)(C)CBr + Cl -> CC(C)Cl + CC(C)CBr: ΔH 14.9 kJ/mol
  broken: C-C in CC(C)C(C)(C)CBr 327.5, Cl-H in Cl 431.1
  formed: C-Cl in CC(C)Cl 356.8, C-H in CC(C)CBr 386.9